## Computed vibrations (isolated molecules, harmonic)

### CC(=O)N[C@H](NCc1noc(/C=N\O)n1)c1ccncn1, C11H13N7O3

Frequencies (harmonic, cm-1): 8, 21, 36, 42, 58, 63, 67, 88, 95, 124, 160, 176, 200, 245, 253, 302, 311, 350, 378, 394, 418, 451, 493, 501, 529, 543, 554, 565, 639, 658, 689, 694, 724, 739, 771, 782, 835, 843, 861, 898, 919, 939, 961, 976, 983, 993, 1009, 1013, 1021, 1023, 1037, 1063, 1066, 1091, 1119, 1172, 1184, 1227, 1250, 1266, 1269, 1324, 1326, 1333, 1353, 1374, 1390, 1396, 1407, 1421, 1425, 1481, 1486, 1490, 1503, 1516, 1541, 1559, 1589, 1603, 1632, 1700, 1726, 3034, 3036, 3060, 3113, 3144, 3152, 3178, 3194, 3223, 3227, 3540, 3598, 3830
Zero-point energy: 682 kJ/mol
Entropy at 298.15 K (vibrations below 60 cm^-1 counted as 60): 605.3 J/(mol K)
Rotational constants (GHz): 0.582, 0.209, 0.183

### COC(=O)[C@H]1C[C@H](Sc2nnsn2)CO[C@H]2C[C@H](C)[C@H]21, C12H17N3O3S2

Frequencies (harmonic, cm-1): 23, 33, 43, 45, 57, 87, 95, 120, 141, 155, 177, 193, 217, 230, 253, 256, 297, 306, 326, 334, 350, 380, 397, 446, 480, 511, 542, 562, 616, 646, 697, 711, 716, 744, 760, 815, 818, 844, 866, 891, 894, 925, 945, 952, 962, 985, 987, 1028, 1049, 1060, 1100, 1108, 1122, 1143, 1153, 1168, 1178, 1185, 1194, 1204, 1222, 1244, 1251, 1257, 1267, 1270, 1275, 1284, 1306, 1335, 1340, 1352, 1363, 1380, 1394, 1411, 1416, 1417, 1427, 1478, 1479, 1491, 1496, 1499, 1505, 1510, 1513, 1790, 3017, 3023, 3025, 3035, 3051, 3064, 3065, 3071, 3074, 3097, 3102, 3106, 3113, 3120, 3136, 3146, 3180
Zero-point energy: 771 kJ/mol
Entropy at 298.15 K (vibrations below 60 cm^-1 counted as 60): 605.4 J/(mol K)
Rotational constants (GHz): 0.602, 0.142, 0.121

### COC(=O)[C@H]1C[C@H](Sc2nnsn2)CO[C@@H]2C[C@@H](C)[C@@H]21, C12H17N3O3S2

Frequencies (harmonic, cm-1): 23, 32, 39, 52, 67, 85, 96, 110, 154, 162, 169, 198, 226, 232, 243, 256, 279, 315, 325, 350, 366, 404, 431, 440, 478, 492, 537, 577, 611, 630, 659, 713, 718, 772, 784, 814, 827, 851, 858, 896, 898, 922, 949, 959, 968, 984, 989, 1035, 1049, 1063, 1089, 1093, 1127, 1150, 1156, 1160, 1175, 1186, 1187, 1206, 1210, 1227, 1242, 1264, 1276, 1278, 1282, 1284, 1308, 1320, 1334, 1354, 1371, 1379, 1386, 1413, 1414, 1422, 1432, 1479, 1486, 1490, 1497, 1502, 1503, 1508, 1509, 1786, 3009, 3016, 3023, 3027, 3051, 3061, 3065, 3071, 3071, 3075, 3094, 3100, 3101, 3115, 3130, 3147, 3179
Zero-point energy: 771 kJ/mol
Entropy at 298.15 K (vibrations below 60 cm^-1 counted as 60): 602.4 J/(mol K)
Rotational constants (GHz): 0.479, 0.185, 0.147

### NCON(CSc1ccno1)c1ccc2ccsc2c1Cl, C13H12ClN3O2S2

Frequencies (harmonic, cm-1): 22, 32, 34, 50, 50, 74, 94, 117, 130, 155, 176, 188, 234, 242, 275, 293, 300, 349, 385, 396, 415, 469, 487, 495, 500, 529, 554, 588, 620, 628, 650, 664, 669, 700, 719, 732, 776, 783, 794, 830, 834, 840, 884, 904, 905, 907, 929, 942, 956, 973, 973, 987, 1025, 1054, 1092, 1098, 1138, 1161, 1162, 1165, 1225, 1241, 1248, 1283, 1296, 1334, 1343, 1355, 1374, 1392, 1407, 1408, 1448, 1478, 1491, 1499, 1529, 1586, 1594, 1641, 1672, 3068, 3092, 3136, 3159, 3196, 3220, 3230, 3246, 3248, 3276, 3524, 3616
Zero-point energy: 628 kJ/mol
Entropy at 298.15 K (vibrations below 60 cm^-1 counted as 60): 600.5 J/(mol K)
Rotational constants (GHz): 0.325, 0.248, 0.185

### CSc1cncc2cc(C)cc(N(C)C)c12, C13H16N2S

Frequencies (harmonic, cm-1): 33, 78, 94, 117, 119, 140, 161, 204, 222, 242, 260, 276, 282, 290, 310, 342, 351, 394, 427, 468, 507, 511, 542, 553, 590, 618, 677, 705, 734, 791, 811, 858, 889, 901, 909, 946, 964, 966, 985, 1006, 1022, 1065, 1076, 1092, 1119, 1140, 1183, 1193, 1220, 1242, 1249, 1265, 1323, 1353, 1373, 1392, 1415, 1416, 1437, 1444, 1457, 1472, 1478, 1484, 1492, 1493, 1497, 1501, 1507, 1518, 1528, 1610, 1614, 1669, 2960, 2968, 3038, 3040, 3078, 3085, 3102, 3129, 3132, 3134, 3138, 3139, 3151, 3171, 3182, 3234
Zero-point energy: 696 kJ/mol
Entropy at 298.15 K (vibrations below 60 cm^-1 counted as 60): 516.6 J/(mol K)
Rotational constants (GHz): 0.670, 0.440, 0.282